**Bond dissociation enthalpies (computed, gas phase, 298.15 K, some bonds left out, from a machine-learned potential, ±0.03 eV)**

CCC1CCC(OC)C(O)C1:

bond	radicals formed	bond dissociation enthalpy (eV)
C-C	[CH3] + [CH2]C1CCC(OC)C(O)C1	3.889
C-C	[CH2]C + COC1CC[CH]CC1O	3.809
C-O	CCC1CC[CH]C(O)C1 + C[O]	3.875
C-O	CCC1CCC([O])C(O)C1 + [CH3]	3.634
C-O	CCC1C[CH]C(OC)CC1 + [OH]	4.250
C-H	[CH2]CC1CCC(OC)C(O)C1 + [H]	4.393
C-H	C[CH]C1CCC(OC)C(O)C1 + [H]	4.285
C-H	CC[C]1CCC(OC)C(O)C1 + [H]	4.237
C-H	CCC1[CH]CC(OC)C(O)C1 + [H]	4.300
C-H	CCC1C[CH]C(OC)C(O)C1 + [H]	4.317
C-H	CCC1CC[C](OC)C(O)C1 + [H]	4.194
C-H	[CH2]OC1CCC(CC)CC1O + [H]	4.234
C-H	CCC1CCC(OC)[C](O)C1 + [H]	4.086
O-H	CCC1CCC(OC)C([O])C1 + [H]	4.605
C-H	CCC1[CH]C(O)C(OC)CC1 + [H]	4.337

CCC1CCC(OC)CC1C:

bond	radicals formed	bond dissociation enthalpy (eV)
C-C	[CH3] + [CH2]C1CCC(OC)CC1C	3.839
C-C	[CH2]C + COC1CC[CH]C(C)C1	3.760
C-O	CCC1CC[CH]CC1C + C[O]	3.756
C-O	CCC1CCC([O])CC1C + [CH3]	3.612
C-C	CCC1[CH]CC(OC)CC1 + [CH3]	3.799
C-H	[CH2]CC1CCC(OC)CC1C + [H]	4.370
C-H	C[CH]C1CCC(OC)CC1C + [H]	4.237
C-H	CC[C]1CCC(OC)CC1C + [H]	4.217
C-H	CCC1[CH]CC(OC)CC1C + [H]	4.270
C-H	CCC1C[CH]C(OC)CC1C + [H]	4.322
C-H	CCC1CC[C](OC)CC1C + [H]	4.126
C-H	[CH2]OC1CCC(CC)C(C)C1 + [H]	4.126
C-H	CCC1CCC(OC)[CH]C1C + [H]	4.338
C-H	CCC1CCC(OC)C[C]1C + [H]	4.218
C-H	[CH2]C1CC(OC)CCC1CC + [H]	4.391

CN(C)C1CC(CN)CCC1C(C)(C)C:

bond	radicals formed	bond dissociation enthalpy (eV)
C-N	[CH3] + C[N]C1CC(CN)CCC1C(C)(C)C	3.260
C-N	C[N]C + CC(C)(C)C1[CH]CC(CN)CC1	3.235
C-C	CN(C)C1C[CH]CCC1C(C)(C)C + [CH2]N	3.549
C-N	[CH2]C1CCC(C(C)(C)C)C(N(C)C)C1 + [NH2]	3.716
C-C	CN(C)C1[CH]CCC(CN)C1 + C[C](C)C	3.512
C-C	C[C](C)C1CCC(CN)CC1N(C)C + [CH3]	3.573
C-H	[CH2]N(C)C1CC(CN)CCC1C(C)(C)C + [H]	4.081
C-H	CN(C)C1[CH]C(CN)CCC1C(C)(C)C + [H]	4.296
C-H	CN(C)C1C[C](CN)CCC1C(C)(C)C + [H]	4.236
C-H	CN(C)C1CC([CH]N)CCC1C(C)(C)C + [H]	4.028
N-H	CN(C)C1CC(C[NH])CCC1C(C)(C)C + [H]	4.363
C-H	CN(C)C1CC(CN)[CH]CC1C(C)(C)C + [H]	4.306
C-H	CN(C)C1CC(CN)C[CH]C1C(C)(C)C + [H]	4.271
C-H	CN(C)C1CC(CN)CC[C]1C(C)(C)C + [H]	4.118
C-H	[CH2]C(C)(C)C1CCC(CN)CC1N(C)C + [H]	4.410

CN(C)C1CC(CN)CCC1C1CC1:

bond	radicals formed	bond dissociation enthalpy (eV)
C-N	[CH3] + C[N]C1CC(CN)CCC1C1CC1	3.258
C-N	C[N]C + NCC1C[CH]C(C2CC2)CC1	3.319
C-C	CN(C)C1C[CH]CCC1C1CC1 + [CH2]N	3.534
C-N	[CH2]C1CCC(C2CC2)C(N(C)C)C1 + [NH2]	3.710
C-C	CN(C)C1[CH]CCC(CN)C1 + [CH]1CC1	4.213
C-H	[CH2]N(C)C1CC(CN)CCC1C1CC1 + [H]	3.960
C-H	CN(C)[C]1CC(CN)CCC1C1CC1 + [H]	4.021
C-H	CN(C)C1[CH]C(CN)CCC1C1CC1 + [H]	4.292
C-H	CN(C)C1C[C](CN)CCC1C1CC1 + [H]	4.247
C-H	CN(C)C1CC([CH]N)CCC1C1CC1 + [H]	4.042
N-H	CN(C)C1CC(C[NH])CCC1C1CC1 + [H]	4.342
C-H	CN(C)C1CC(CN)[CH]CC1C1CC1 + [H]	4.346
C-H	CN(C)C1CC(CN)C[CH]C1C1CC1 + [H]	4.400
C-H	CN(C)C1CC(CN)CC[C]1C1CC1 + [H]	4.115
C-H	CN(C)C1CC(CN)CCC1[C]1CC1 + [H]	4.611
C-H	CN(C)C1CC(CN)CCC1C1[CH]C1 + [H]	4.816

CN(C)C1CCC(C#N)CC1C(N)=O:

bond	radicals formed	bond dissociation enthalpy (eV)
C-N	[CH3] + C[N]C1CCC(C#N)CC1C(N)=O	3.324
C-N	C[N]C + N#CC1CC[CH]C(C(N)=O)C1	3.478
C-C	CN(C)C1CC[CH]CC1C(N)=O + [C]#N	5.238
C-C	CN(C)C1[CH]CC(C#N)CC1 + N[C]=O	3.833
C-N	CN(C)C1CCC(C#N)CC1[C]=O + [NH2]	4.403
C-H	[CH2]N(C)C1CCC(C#N)CC1C(N)=O + [H]	4.081
C-H	CN(C)[C]1CCC(C#N)CC1C(N)=O + [H]	3.979
C-H	CN(C)C1[CH]CC(C#N)CC1C(N)=O + [H]	4.279
C-H	CN(C)C1C[CH]C(C#N)CC1C(N)=O + [H]	4.332
C-H	CN(C)C1CC[C](C#N)CC1C(N)=O + [H]	3.977
C-H	CN(C)C1CCC(C#N)[CH]C1C(N)=O + [H]	4.421
C-H	CN(C)C1CCC(C#N)C[C]1C(N)=O + [H]	4.040
N-H	CN(C)C1CCC(C#N)CC1C([NH])=O + [H]	4.943

CN(C)C1CCC(C(=O)O)C(C#N)C1:

bond	radicals formed	bond dissociation enthalpy (eV)
C-N	[CH3] + C[N]C1CCC(C(=O)O)C(C#N)C1	3.346
C-N	C[N]C + N#CC1C[CH]CCC1C(=O)O	3.387
C-C	CN(C)C1CC[CH]C(C#N)C1 + O=[C]O	3.952
C-O	CN(C)C1CCC([C]=O)C(C#N)C1 + [OH]	4.744
C-C	CN(C)C1C[CH]C(C(=O)O)CC1 + [C]#N	5.193
C-H	[CH2]N(C)C1CCC(C(=O)O)C(C#N)C1 + [H]	3.990
C-H	CN(C)[C]1CCC(C(=O)O)C(C#N)C1 + [H]	3.996
C-H	CN(C)C1[CH]CC(C(=O)O)C(C#N)C1 + [H]	4.323
C-H	CN(C)C1C[CH]C(C(=O)O)C(C#N)C1 + [H]	4.337
C-H	CN(C)C1CC[C](C(=O)O)C(C#N)C1 + [H]	4.020
O-H	CN(C)C1CCC(C([O])=O)C(C#N)C1 + [H]	4.791
C-H	CN(C)C1CCC(C(=O)O)[C](C#N)C1 + [H]	3.953
C-H	CN(C)C1[CH]C(C#N)C(C(=O)O)CC1 + [H]	4.327